Reaction enthalpies from bond strengths, computed (isolated molecules, 298.15 K, bond dissociation enthalpies in kcal/mol, ±0.5 kcal/mol)

O=C1CC1CCO + O (water) → OCO + CC1CC1=O; broken C-C in O=C1CC1CCO 85.0, O-H in O (water) 118.6; formed C-O in OCO 98.7, C-H in CC1CC1=O 98.4; ΔH 203.6 - 197.1 = 6.5 kcal/mol

C(=NCOc1ccccc1)Oc1ccccc1 + OO (hydrogen peroxide) → OCOc1ccccc1 + ON=COc1ccccc1; broken C-N in C(=NCOc1ccccc1)Oc1ccccc1 82.8, O-O in OO (hydrogen peroxide) 50.1; formed C-O in OCOc1ccccc1 98.0, N-O in ON=COc1ccccc1 62.9; ΔH 132.9 - 160.9 = -28.0 kcal/mol

C#CC1CC(C=C)OC1=O + S (hydrogen sulfide) → C#CS (mercaptoacetylene) + C=CC1CCC(=O)O1; broken C-C in C#CC1CC(C=C)OC1=O 117.2, S-H in S (hydrogen sulfide) 90.9; formed C-S in C#CS (mercaptoacetylene) 107.5, C-H in C=CC1CCC(=O)O1 95.5; ΔH 208.1 - 203.0 = 5.1 kcal/mol